**Computed proton affinities of CCC#CCC(=O)O (gas phase, 298.15 K, machine-learned potential, ±0.5 kcal/mol)**

{"ion_formed": "CCC#CCC(O)=[OH+]", "atom": "O", "proton_affinity_kcal_per_mol": 197.4}